Geometry and vibrations (calculated, gas phase, Å, at the energy minimum)

COC(=O)N1C[C@@H]([N+](=O)[O-])CC1=O, C6H8N2O5:

21
C6H8N2O5
C 3.35 -1.45 -0.63
O 2.16 -1.03 0.06
C 1.42 -0.19 -0.64
O 1.66 0.24 -1.74
N 0.26 0.18 0.05
C -0.66 1.08 -0.63
C -1.93 1.00 0.22
N -2.81 -0.07 -0.38
O -2.57 -1.23 -0.08
O -3.67 0.30 -1.16
C -1.45 0.59 1.59
C -0.13 -0.14 1.35
O 0.45 -0.81 2.15
H 3.09 -1.99 -1.54
H 3.96 -0.59 -0.88
H 3.87 -2.10 0.07
H -0.82 0.77 -1.66
H -0.28 2.10 -0.64
H -2.52 1.90 0.17
H -2.14 -0.04 2.14
H -1.23 1.48 2.19

Harmonic vibrations (cm^-1): 24, 40, 64, 76, 131, 155, 162, 229, 271, 307, 322, 384, 395, 445, 546, 596, 641, 697, 735, 792, 808, 831, 876, 918, 979, 1008, 1051, 1065, 1099, 1188, 1200, 1204, 1230, 1242, 1267, 1305, 1328, 1348, 1378, 1395, 1418, 1453, 1484, 1499, 1509, 1527, 1618, 1781, 1837, 3068, 3072, 3076, 3135, 3157, 3161, 3167, 3190
Zero-point energy: 412 kJ/mol
Entropy at 298.15 K (vibrations below 60 cm^-1 counted as 60): 463.1 J/(mol K)
Rotational constants (GHz): 1.534, 0.532, 0.466

OCCc1onnc1CCc1nc(SCCl)co1, C10H12ClN3O3S:

30
C10H12ClN3O3S
O 1.66 -1.23 -1.20
C 2.60 -0.33 -0.68
C 2.40 1.09 -1.23
C 1.17 1.73 -0.71
O 1.29 2.58 0.32
N -0.02 3.02 0.65
N -0.82 2.47 -0.14
C -0.15 1.65 -1.02
C -0.88 0.84 -2.05
C -2.18 0.26 -1.50
C -1.97 -0.62 -0.31
N -0.87 -1.11 0.16
C -1.26 -1.84 1.28
S -0.14 -2.68 2.31
C 0.60 -1.26 3.12
Cl -0.49 -0.43 4.26
C -2.60 -1.74 1.42
O -3.07 -0.97 0.40
H 0.84 -1.18 -0.67
H 3.58 -0.68 -0.97
H 2.57 -0.30 0.42
H 2.35 1.02 -2.32
H 3.25 1.71 -0.96
H -1.13 1.46 -2.91
H -0.23 0.04 -2.39
H -2.85 1.07 -1.20
H -2.69 -0.31 -2.27
H 0.91 -0.53 2.38
H 1.46 -1.63 3.68
H -3.31 -2.11 2.13

Harmonic vibrations (cm^-1): 16, 20, 36, 52, 59, 66, 114, 134, 153, 176, 178, 210, 238, 274, 284, 324, 364, 382, 405, 464, 480, 535, 615, 640, 675, 682, 688, 695, 705, 720, 735, 744, 756, 798, 876, 877, 922, 958, 968, 990, 1010, 1021, 1049, 1053, 1101, 1136, 1155, 1174, 1176, 1190, 1211, 1236, 1246, 1256, 1264, 1291, 1315, 1350, 1382, 1396, 1418, 1423, 1432, 1448, 1464, 1480, 1483, 1498, 1510, 1588, 1620, 1672, 3010, 3052, 3059, 3060, 3092, 3094, 3101, 3116, 3117, 3169, 3309, 3582
Zero-point energy: 591 kJ/mol
Entropy at 298.15 K (vibrations below 60 cm^-1 counted as 60): 566.7 J/(mol K)
Rotational constants (GHz): 0.437, 0.270, 0.247

C=C[C@@H](N/C=C/C1CCC1)c1ccc(Cl)cc1, C15H18ClN:

35
C15H18ClN
C 2.75 1.64 -3.07
C 1.74 1.90 -2.25
C 0.91 0.83 -1.58
N 1.05 0.99 -0.14
C 0.43 0.01 0.65
C 0.94 -0.53 1.76
C 0.19 -1.47 2.64
C 0.84 -2.82 3.03
C 0.19 -2.68 4.43
C 0.06 -1.16 4.15
C -0.53 0.96 -2.01
C -1.37 1.92 -1.44
C -2.68 2.06 -1.87
C -3.16 1.23 -2.88
Cl -4.80 1.40 -3.41
C -2.35 0.27 -3.46
C -1.04 0.14 -3.02
H 3.04 0.62 -3.30
H 3.31 2.43 -3.54
H 1.45 2.92 -2.03
H 1.28 -0.14 -1.92
H 2.01 1.13 0.12
H -0.57 -0.25 0.33
H 1.94 -0.26 2.08
H -0.80 -1.66 2.22
H 0.60 -3.70 2.43
H 1.92 -2.72 3.10
H -0.79 -3.16 4.45
H 0.76 -2.99 5.29
H 0.95 -0.63 4.50
H -0.83 -0.64 4.49
H -0.99 2.54 -0.64
H -3.33 2.80 -1.43
H -2.74 -0.37 -4.24
H -0.40 -0.61 -3.46

Harmonic vibrations (cm^-1): 21, 27, 39, 56, 62, 94, 99, 127, 175, 199, 234, 240, 267, 310, 336, 385, 388, 404, 415, 449, 495, 534, 560, 636, 639, 661, 711, 742, 764, 784, 810, 830, 841, 844, 855, 912, 937, 947, 948, 958, 968, 976, 990, 994, 1015, 1034, 1038, 1082, 1106, 1118, 1121, 1160, 1191, 1191, 1201, 1217, 1228, 1243, 1254, 1255, 1264, 1278, 1282, 1303, 1310, 1317, 1324, 1331, 1361, 1387, 1439, 1460, 1481, 1489, 1491, 1517, 1529, 1624, 1646, 1691, 1720, 2974, 3046, 3052, 3057, 3067, 3112, 3115, 3118, 3132, 3144, 3159, 3163, 3178, 3192, 3212, 3213, 3239, 3552
Zero-point energy: 772 kJ/mol
Entropy at 298.15 K (vibrations below 60 cm^-1 counted as 60): 557.4 J/(mol K)
Rotational constants (GHz): 0.519, 0.183, 0.146

C=C[C@@H](N/C=C\C1CCC1)c1ccc(Cl)cc1, C15H18ClN:

35
C15H18ClN
C -0.32 -3.67 -0.89
C -0.86 -2.57 -0.35
C -0.06 -1.54 0.40
N -0.18 -0.27 -0.31
C 0.59 0.80 0.15
C 1.12 1.77 -0.60
C 1.03 1.88 -2.08
C 0.01 2.87 -2.71
C 1.06 3.18 -3.80
C 2.14 2.64 -2.84
C -0.58 -1.42 1.82
C -1.67 -0.61 2.12
C -2.18 -0.55 3.41
C -1.58 -1.31 4.41
Cl -2.19 -1.24 6.03
C -0.48 -2.13 4.13
C 0.01 -2.17 2.83
H 0.74 -3.87 -0.81
H -0.93 -4.39 -1.41
H -1.92 -2.38 -0.43
H 0.98 -1.88 0.44
H -0.13 -0.39 -1.31
H 0.70 0.82 1.23
H 1.63 2.58 -0.08
H 0.89 0.90 -2.54
H -0.96 2.48 -3.01
H -0.13 3.73 -2.05
H 0.93 2.52 -4.66
H 1.15 4.20 -4.15
H 2.96 2.06 -3.26
H 2.54 3.43 -2.22
H -2.12 -0.02 1.34
H -3.02 0.07 3.65
H -0.03 -2.71 4.92
H 0.86 -2.80 2.61

Harmonic vibrations (cm^-1): 14, 23, 25, 45, 61, 91, 100, 134, 166, 196, 215, 250, 309, 316, 344, 381, 394, 415, 425, 511, 515, 532, 595, 634, 640, 653, 712, 740, 745, 762, 789, 809, 833, 843, 856, 911, 937, 948, 949, 958, 963, 971, 984, 991, 1016, 1034, 1040, 1068, 1113, 1117, 1118, 1142, 1161, 1191, 1198, 1207, 1228, 1245, 1252, 1256, 1270, 1279, 1282, 1304, 1310, 1316, 1322, 1346, 1362, 1423, 1438, 1461, 1482, 1490, 1493, 1517, 1528, 1623, 1645, 1690, 1710, 2977, 3021, 3054, 3060, 3067, 3113, 3117, 3132, 3144, 3159, 3162, 3176, 3186, 3195, 3211, 3212, 3238, 3570
Zero-point energy: 773 kJ/mol
Entropy at 298.15 K (vibrations below 60 cm^-1 counted as 60): 554.8 J/(mol K)
Rotational constants (GHz): 0.783, 0.159, 0.141